Electron affinities of radicals, calculated (isolated molecules, 298.15 K, ±0.5 kcal/mol)

| radical | anion | electron affinity (kcal/mol) |
| --- | --- | --- |
| [CH2]S(=O)(=O)c1c[nH]c(C2CC2)n1 | [CH2-]S(=O)(=O)c1c[nH]c(C2CC2)n1 | 48.3 |
| [CH2]S(=O)(=O)c1c[nH]c(-c2ccccc2)n1 | [CH2-]S(=O)(=O)c1c[nH]c(-c2ccccc2)n1 | 51.0 |
| COC1=NC=C[N]1 | COc1ncc[n-]1 | 51.5 |
| [CH2]S(=O)(=O)c1c[nH]c(C(F)(F)F)n1 | [CH2-]S(=O)(=O)c1c[nH]c(C(F)(F)F)n1 | 57.0 |
| [CH2]S(=O)(=O)c1c[nH]c(C=O)n1 | [CH2-]S(=O)(=O)c1c[nH]c(C=O)n1 | 57.7 |
| [CH2]S(=O)(=O)c1c[nH]c(C#N)n1 | [CH2-]S(=O)(=O)c1c[nH]c(C#N)n1 | 60.1 |
| CS(=O)(=O)C1=C[N]C(C2CC2)=N1 | CS(=O)(=O)c1c[n-]c(C2CC2)n1 | 77.0 |
| CS(=O)(=O)C1=C[N]C(c2ccccc2)=N1 | CS(=O)(=O)c1c[n-]c(-c2ccccc2)n1 | 80.6 |
| CS(=O)(=O)C1=C[N]C(C=O)=N1 | CS(=O)(=O)c1c[n-]c(C=O)n1 | 95.7 |
| CS(=O)(=O)C1=C[N]C(C(F)(F)F)=N1 | CS(=O)(=O)c1c[n-]c(C(F)(F)F)n1 | 98.1 |
| CS(=O)(=O)C1=C[N]C(C#N)=N1 | CS(=O)(=O)c1c[n-]c(C#N)n1 | 100.3 |